## Geometry (computed, isolated molecules, Å, at the energy minimum)

23
C6H12O3S2
H 2.8757 -0.4010 2.2811
O -0.7090 2.3000 -0.5638
H 1.8321 0.3733 3.4860
C 0.1645 -0.1511 -2.0647
H 0.3082 1.7537 -2.9964
O 0.5771 0.2699 1.2206
C 2.1874 -0.5789 3.1025
H -1.0648 0.7944 -3.5523
H -0.4955 1.5467 -0.0016
H 0.7288 0.0895 -1.1665
C -1.3930 1.8428 -1.7119
H -0.3897 -2.6863 0.9746
S -1.8954 -1.0606 0.0511
H -2.2548 1.2289 -1.4372
C -0.7937 -1.7316 1.3072
C 0.3444 -0.8150 1.6918
H -1.3960 -1.9229 2.1966
S -0.9625 -1.5309 -1.6945
H 0.8576 -0.6009 -2.7786
C -0.4893 1.0822 -2.6696
H -1.7735 2.7316 -2.2133
H 2.6616 -1.1589 3.8846
O 1.0798 -1.3750 2.6541
SMILES: COC(=O)CSSCCCO

36
C15H19NO
C 2.7896 -3.1570 4.6045
O 3.3809 -2.0489 3.9569
C 1.2238 0.0782 1.0930
H 1.3140 2.8850 0.1207
C 0.6354 2.1676 -0.3080
H -3.2990 1.8626 -4.0125
H -2.8887 2.8970 -2.6397
C 0.6297 -1.0004 1.7435
H -3.0834 -0.5587 -1.1927
H 1.9100 -2.8570 5.1768
H -0.7437 -0.6667 -0.6619
H -2.3901 -0.4530 -4.2021
C 1.3142 -1.7443 2.7046
H -4.1216 0.0886 -2.4604
H 4.2434 -0.0605 2.6692
H -0.3983 -1.2616 1.5265
C -0.3250 2.4068 -1.3287
C -1.0134 1.2344 -1.5449
C 0.5114 0.8528 0.0821
C 3.2269 -0.3115 2.4025
C -2.1058 0.8774 -2.5136
C -3.3265 0.3422 -1.7578
H -1.6674 2.5205 -3.8612
H 2.5082 -3.9302 3.8872
H -3.7047 1.0871 -1.0586
N -0.5003 0.3062 -0.6718
H -1.3157 -1.1061 -2.9662
H 0.8143 -2.5696 3.1873
H 3.0321 1.2281 0.9386
C 2.5413 0.4073 1.4431
H 3.5436 -3.5476 5.2796
C -2.5121 2.1181 -3.3024
H -0.4982 3.3384 -1.8383
C 2.6187 -1.3979 3.0369
C -1.6054 -0.1937 -3.4898
H -0.7383 0.1665 -4.0423
SMILES: COc1ccc(-c2ccc(C(C)(C)C)[nH]2)cc1

22
C6H11NO4
O -1.9364 0.9798 -1.4253
H -2.3829 0.8496 -3.4429
C 1.9629 -1.9049 1.3495
N 1.9627 -1.2106 0.2819
H 0.7479 2.6267 -0.4346
C 1.3998 -2.6258 3.4774
H 2.4413 -2.6947 3.7895
H 1.0473 -3.5994 3.1398
H -0.4305 1.7137 0.5119
C -2.8703 1.0179 -2.4784
H -3.3904 1.9806 -2.5101
C 0.8696 0.5454 -0.7305
O 1.2460 -1.6512 2.4467
C -0.9700 1.9980 -1.5490
O 1.2719 0.1999 -1.8001
H 0.7926 -2.2865 4.3081
H 2.6099 -2.7743 1.3490
C 0.0533 1.7853 -0.4592
H -1.4412 2.9816 -1.4423
O 1.0954 -0.1067 0.4463
H -0.4855 1.9474 -2.5291
H -3.5935 0.2283 -2.2985
SMILES: CO/C=N\OC(=O)CCOC

18
C5H7F3O2Si
H -2.2191 0.8271 1.0938
H -0.8697 3.0357 -0.6724
H -1.9822 -0.1578 -0.3671
H 1.6710 -0.4171 1.0390
C 0.7210 -0.5695 0.5332
F 1.7824 -0.4199 -1.5567
C -1.5463 0.1435 0.5851
Si 0.0583 1.9309 -0.9861
H 1.4356 2.4467 -1.0355
O 0.1928 -2.4786 1.9692
O -1.4191 -1.0305 1.4054
C -0.1282 0.7014 0.4348
H 0.0894 1.2755 1.3402
H -0.3262 1.3257 -2.2711
C 1.0413 -1.2330 -0.7887
C -0.1538 -1.4986 1.3849
F 1.7232 -2.3594 -0.6281
F -0.0704 -1.5222 -1.4800
SMILES: O=C1OC[C@H]([SiH3])[C@@H]1C(F)(F)F

22
C7H14Si
H 2.5504 -1.7776 0.2485
C 0.3239 -0.3467 0.0627
C 0.5782 -1.6764 -0.6926
H 0.3951 -0.5415 1.1347
H -2.3933 1.7504 0.4373
C -0.8793 0.4946 -0.2309
H 2.6901 -1.6187 -1.5119
H 1.6335 0.6435 -1.3916
C 2.0881 -1.3600 -0.6445
H -1.6783 -0.3276 -2.0444
H -1.0879 -0.3521 3.0395
H 2.3147 0.7233 0.2454
H 0.2221 -2.5934 -0.2286
H 0.0932 1.7139 2.8948
H -2.0511 1.3807 -1.7954
C -1.2844 0.6196 -1.6724
H -0.4335 0.8794 -2.3042
H 0.2061 -1.6237 -1.7149
H -2.2667 1.7166 3.3018
C 1.7173 0.1236 -0.4375
C -1.5562 1.1285 0.7440
Si -1.1820 1.0435 2.5603
SMILES: C/C(=C/[SiH3])C1CCC1